## Isomers of C12H14F3N3O2 (calculated, isolated molecules, 298.15 K, ±1.3 kJ/mol)

| isomer | enthalpy above the lowest of these (kJ/mol) |
| --- | --- |
| CC(=O)[C@]1(CN)NC[C@H](OC(F)(F)F)c2cnccc21 | 0.0 |
| CC(=O)[C@]1(CN)NC[C@@H](OC(F)(F)F)c2cnccc21 | 8.7 |